# Bonds broken and formed, calculated (isolated molecules, 298.15 K, bond dissociation enthalpies in kcal/mol, ±0.5 kcal/mol)

N#CCC=CN=[N+]=[N-] + BrBr (bromine) → [N-]=[N+]=NC=CBr + N#CCBr: ΔH 2.6 kcal/mol
  broken: C-C in N#CCC=CN=[N+]=[N-] 95.1, Br-Br in BrBr (bromine) 46.0
  formed: C-Br in [N-]=[N+]=NC=CBr 80.5, C-Br in N#CCBr 58.0